# Conformers (calculated, gas phase, atoms numbered as in the SMILES, hydrogens last, ±0.1 kcal/mol)

## CC(=O)[C@@]1(/N=C/C2CCCCC2)CCC[C@H]([Si](C)(C)C)CO1

| conformer | shape | relative energy (kcal/mol) |
| --- | --- | --- |
| 1 | C1-C2-C4-N5 43°; C2-C4-N5-C6 -124°; N5-C6-C7-C8 118°; C15-C16-Si17-C18 -178°; C6 on C7 equatorial | 0.00 |
| 2 | C1-C2-C4-N5 43°; C2-C4-N5-C6 -122°; N5-C6-C7-C8 118°; C15-C16-Si17-C18 -57°; C6 on C7 equatorial | 0.02 |
| 3 | C1-C2-C4-N5 43°; C2-C4-N5-C6 -126°; N5-C6-C7-C8 111°; C15-C16-Si17-C18 -59°; C6 on C7 equatorial | 0.05 |
| 4 | C1-C2-C4-N5 62°; C2-C4-N5-C6 -120°; N5-C6-C7-C8 121°; C15-C16-Si17-C18 -52°; C6 on C7 equatorial | 0.64 |
| 5 | C1-C2-C4-N5 83°; C2-C4-N5-C6 46°; N5-C6-C7-C8 119°; C15-C16-Si17-C18 169°; C6 on C7 equatorial | 1.76 |

## CC(=O)[C@@]1(/N=C\C2CCCCC2)CCC[C@@H]([Si](C)(C)C)CO1

| conformer | shape | relative energy (kcal/mol) |
| --- | --- | --- |
| 1 | C1-C2-C4-N5 65°; C2-C4-N5-C6 -162°; N5-C6-C7-C8 109°; C15-C16-Si17-C18 51°; C6 on C7 equatorial | 0.00 |
| 2 | C1-C2-C4-N5 41°; C2-C4-N5-C6 -134°; N5-C6-C7-C8 90°; C15-C16-Si17-C18 -170°; C6 on C7 axial | 0.47 |
| 3 | C1-C2-C4-N5 -57°; C2-C4-N5-C6 -72°; N5-C6-C7-C8 -112°; C15-C16-Si17-C18 -61°; C6 on C7 equatorial | 2.03 |